**Bond strengths, computed (isolated molecules, 298.15 K, from a machine-learned potential, ±0.02 eV)**

**CC(C)CC(C)(C)C(=O)O**

bond: radicals formed | bond dissociation enthalpy (eV)
C-O: CC(C)CC(C)(C)[C]=O + hydroxyl radical, [OH] | 4.698
O-H: CC(C)CC(C)(C)C([O])=O + hydrogen atom, [H] | 4.697
C-H: [CH2]C(C)(CC(C)C)C(=O)O + hydrogen atom, [H] | 4.444
C-H: [CH2]C(C)CC(C)(C)C(=O)O + hydrogen atom, [H] | 4.405
C-H: CC(C)[CH]C(C)(C)C(=O)O + hydrogen atom, [H] | 4.298
C-H: C[C](C)CC(C)(C)C(=O)O + hydrogen atom, [H] | 4.149
C-C: C[C](C)CC(C)C + O=[C]O | 3.843
C-C: isopropyl radical, C[CH]C + [CH2]C(C)(C)C(=O)O | 3.783
C-C: methyl radical, [CH3] + C[CH]CC(C)(C)C(=O)O | 3.776
C-C: C[C](CC(C)C)C(=O)O + methyl radical, [CH3] | 3.398
C-C: [CH2]C(C)C + C[C](C)C(=O)O | 3.388

**CC(C)CC(C)(C)C(C)(C)C**

C-H: [CH2]C(C)(C)C(C)(C)CC(C)C + hydrogen atom, [H] | 4.416
C-H: [CH2]C(C)CC(C)(C)C(C)(C)C + hydrogen atom, [H] | 4.380
C-H: [CH2]C(C)(CC(C)C)C(C)(C)C + hydrogen atom, [H] | 4.331
C-H: CC(C)[CH]C(C)(C)C(C)(C)C + hydrogen atom, [H] | 4.175
C-H: C[C](C)CC(C)(C)C(C)(C)C + hydrogen atom, [H] | 4.094
C-C: methyl radical, [CH3] + C[CH]CC(C)(C)C(C)(C)C | 3.707
C-C: isopropyl radical, C[CH]C + [CH2]C(C)(C)C(C)(C)C | 3.611
C-C: C[C](C)C(C)(C)CC(C)C + methyl radical, [CH3] | 3.565
C-C: C[C](CC(C)C)C(C)(C)C + methyl radical, [CH3] | 3.501
C-C: [CH2]C(C)C + C[C](C)C(C)(C)C | 3.476
C-C: C[C](C)CC(C)C + tert-butyl radical, C[C](C)C | 3.249